Bond strengths (computed, gas phase, 298.15 K, from a machine-learned potential, ±0.5 kcal/mol):

NCCC(=O)OCO:

bond: radicals formed | bond dissociation enthalpy (kcal/mol)
O-H: NCCC(=O)OC[O] + [H] (hydrogen atom) | 107.4
N-H: [NH]CCC(=O)OCO + [H] (hydrogen atom) | 101.7
C-O: [CH2]OC(=O)CCN + [OH] (hydroxyl radical) | 100.6
C-O: NCC[C]=O + [O]CO | 99.7
C-H: NCCC(=O)O[CH]O + [H] (hydrogen atom) | 98.2
C-C: [CH2]CN + O=[C]OCO | 96.3
C-H: NC[CH]C(=O)OCO + [H] (hydrogen atom) | 95.4
C-O: NCCC([O])=O + [CH2]O | 93.7
C-H: N[CH]CC(=O)OCO + [H] (hydrogen atom) | 92.2
C-N: [NH2] (amino radical) + [CH2]CC(=O)OCO | 87.0
C-C: [CH2]N + [CH2]C(=O)OCO | 80.1

NCCC(=O)OCS:

N-H: [NH]CCC(=O)OCS + [H] (hydrogen atom) | 101.1
C-O: NCC[C]=O + [O]CS | 100.1
C-H: NCCC(=O)O[CH]S + [H] (hydrogen atom) | 96.9
C-C: [CH2]CN + O=[C]OCS | 96.2
C-H: NC[CH]C(=O)OCS + [H] (hydrogen atom) | 95.9
C-H: N[CH]CC(=O)OCS + [H] (hydrogen atom) | 92.3
S-H: NCCC(=O)OC[S] + [H] (hydrogen atom) | 87.8
C-N: [NH2] (amino radical) + [CH2]CC(=O)OCS | 87.0
C-O: NCCC([O])=O + [CH2]S | 83.9
C-C: [CH2]N + [CH2]C(=O)OCS | 80.2
C-S: [CH2]OC(=O)CCN + [SH] (sulfanyl radical) | 74.6

NCCOC(=O)CBr:

N-H: [NH]CCOC(=O)CBr + [H] (hydrogen atom) | 101.2
C-H: NC[CH]OC(=O)CBr + [H] (hydrogen atom) | 99.1
C-O: NCC[O] + O=[C]CBr | 98.0
C-H: NCCOC(=O)[CH]Br + [H] (hydrogen atom) | 93.8
C-O: [CH2]CN + [O]C(=O)CBr | 91.3
C-H: N[CH]COC(=O)CBr + [H] (hydrogen atom) | 89.9
C-C: NCCO[C]=O + [CH2]Br | 89.2
C-N: [NH2] (amino radical) + [CH2]COC(=O)CBr | 87.3
C-C: [CH2]N + [CH2]OC(=O)CBr | 83.6
C-Br: [CH2]C(=O)OCCN + [Br] (bromine atom) | 63.3

NCCOC(=O)CC=O:

N-H: [NH]CCOC(=O)CC=O + [H] (hydrogen atom) | 101.9
C-O: NCC[O] + O=[C]CC=O | 101.2
C-H: NC[CH]OC(=O)CC=O + [H] (hydrogen atom) | 99.9
C-O: [CH2]CN + [O]C(=O)CC=O | 93.0
C-H: NCCOC(=O)[CH]C=O + [H] (hydrogen atom) | 91.8
C-H: NCCOC(=O)C[C]=O + [H] (hydrogen atom) | 89.9
C-H: N[CH]COC(=O)CC=O + [H] (hydrogen atom) | 89.9
C-N: [NH2] (amino radical) + [CH2]COC(=O)CC=O | 88.0
C-C: NCCO[C]=O + [CH2]C=O | 85.1
C-C: [CH2]N + [CH2]OC(=O)CC=O | 84.3
C-C: [CH2]C(=O)OCCN + [CH]=O (formyl radical) | 78.7

NCCOC(=O)CCN:

N-H: [NH]CCC(=O)OCCN + [H] (hydrogen atom) | 101.5
N-H: [NH]CCOC(=O)CCN + [H] (hydrogen atom) | 101.1
C-O: NCC[O] + NCC[C]=O | 100.6
C-H: NC[CH]OC(=O)CCN + [H] (hydrogen atom) | 99.8
C-H: NC[CH]C(=O)OCCN + [H] (hydrogen atom) | 96.6
C-C: NCCO[C]=O + [CH2]CN | 95.1
C-H: N[CH]CC(=O)OCCN + [H] (hydrogen atom) | 92.1
C-H: N[CH]COC(=O)CCN + [H] (hydrogen atom) | 91.7
C-O: [CH2]CN + NCCC([O])=O | 91.1
C-N: [NH2] (amino radical) + [CH2]COC(=O)CCN | 87.2
C-N: [CH2]CC(=O)OCCN + [NH2] (amino radical) | 87.1
C-C: [CH2]N + [CH2]OC(=O)CCN | 83.0
C-C: [CH2]C(=O)OCCN + [CH2]N | 80.4

NCCOC(=O)CCl:

N-H: [NH]CCOC(=O)CCl + [H] (hydrogen atom) | 101.2
C-H: NC[CH]OC(=O)CCl + [H] (hydrogen atom) | 99.3
C-O: NCC[O] + O=[C]CCl | 98.3
C-H: NCCOC(=O)[CH]Cl + [H] (hydrogen atom) | 92.0
C-O: [CH2]CN + [O]C(=O)CCl | 91.2
C-H: N[CH]COC(=O)CCl + [H] (hydrogen atom) | 89.2
C-C: NCCO[C]=O + [CH2]Cl | 87.4
C-N: [NH2] (amino radical) + [CH2]COC(=O)CCl | 87.0
C-C: [CH2]N + [CH2]OC(=O)CCl | 83.4
C-Cl: [CH2]C(=O)OCCN + [Cl] (chlorine atom) | 76.4

NCCOC(=O)CF:

C-F: [CH2]C(=O)OCCN + [F] (fluorine atom) | 104.6
N-H: [NH]CCOC(=O)CF + [H] (hydrogen atom) | 101.1
C-O: NCC[O] + O=[C]CF | 99.7
C-H: NC[CH]OC(=O)CF + [H] (hydrogen atom) | 99.1
C-H: NCCOC(=O)[CH]F + [H] (hydrogen atom) | 93.5
C-O: [CH2]CN + [O]C(=O)CF | 92.5
C-C: NCCO[C]=O + [CH2]F | 90.8
C-H: N[CH]COC(=O)CF + [H] (hydrogen atom) | 89.0
C-N: [NH2] (amino radical) + [CH2]COC(=O)CF | 87.3
C-C: [CH2]N + [CH2]OC(=O)CF | 83.6

NCCOC(=O)CO:

O-H: NCCOC(=O)C[O] + [H] (hydrogen atom) | 109.5
C-O: NCC[O] + O=[C]CO | 101.6
N-H: [NH]CCOC(=O)CO + [H] (hydrogen atom) | 100.9
C-H: NC[CH]OC(=O)CO + [H] (hydrogen atom) | 98.9
C-O: [CH2]CN + [O]C(=O)CO | 93.7
C-O: [CH2]C(=O)OCCN + [OH] (hydroxyl radical) | 91.1
C-C: NCCO[C]=O + [CH2]O | 90.7
C-H: N[CH]COC(=O)CO + [H] (hydrogen atom) | 89.4
C-N: [NH2] (amino radical) + [CH2]COC(=O)CO | 87.1
C-H: NCCOC(=O)[CH]O + [H] (hydrogen atom) | 84.9
C-C: [CH2]N + [CH2]OC(=O)CO | 83.6